# Bond lengths and angles (computed, isolated molecules, atoms numbered as in the SMILES, hydrogens last)

## CC(=O)CCC(=O)SCBr

{"bond": "C1-C2", "length_angstrom": 1.503}
{"bond": "C2=O3", "length_angstrom": 1.211}
{"bond": "C2-C4", "length_angstrom": 1.515}
{"bond": "C4-C5", "length_angstrom": 1.515}
{"bond": "C5-C6", "length_angstrom": 1.510}
{"bond": "C6=O7", "length_angstrom": 1.204}
{"bond": "C6-S8", "length_angstrom": 1.783}
{"bond": "S8-C9", "length_angstrom": 1.779}
{"bond": "C9-Br10", "length_angstrom": 1.946}

{"angle": "C1-C2-O3", "value_degrees": 122.4}
{"angle": "C1-C2-C4", "value_degrees": 116.5}
{"angle": "O3-C2-C4", "value_degrees": 121.2}
{"angle": "C2-C4-C5", "value_degrees": 111.9}
{"angle": "C4-C5-C6", "value_degrees": 110.9}
{"angle": "C5-C6-O7", "value_degrees": 124.0}
{"angle": "C5-C6-S8", "value_degrees": 113.0}
{"angle": "O7-C6-S8", "value_degrees": 122.9}
{"angle": "C6-S8-C9", "value_degrees": 98.6}
{"angle": "S8-C9-Br10", "value_degrees": 113.9}

## CO[C@H](O)/C=C/CF

{"bond": "C1-O2", "length_angstrom": 1.417}
{"bond": "O2-C3", "length_angstrom": 1.395}
{"bond": "C3-O4", "length_angstrom": 1.411}
{"bond": "C3-C5", "length_angstrom": 1.497}
{"bond": "C5=C6", "length_angstrom": 1.329}
{"bond": "C6-C7", "length_angstrom": 1.489}
{"bond": "C7-F8", "length_angstrom": 1.383}

{"angle": "C1-O2-C3", "value_degrees": 112.4}
{"angle": "O2-C3-O4", "value_degrees": 112.0}
{"angle": "O2-C3-C5", "value_degrees": 109.3}
{"angle": "O4-C3-C5", "value_degrees": 110.7}
{"angle": "C3-C5-C6", "value_degrees": 124.0}
{"angle": "C5-C6-C7", "value_degrees": 124.0}
{"angle": "C6-C7-F8", "value_degrees": 111.6}

## CO[C@H](O)/C=C\CF

{"bond": "C1-O2", "length_angstrom": 1.417}
{"bond": "O2-C3", "length_angstrom": 1.396}
{"bond": "C3-O4", "length_angstrom": 1.412}
{"bond": "C3-C5", "length_angstrom": 1.502}
{"bond": "C5=C6", "length_angstrom": 1.333}
{"bond": "C6-C7", "length_angstrom": 1.492}
{"bond": "C7-F8", "length_angstrom": 1.390}

{"angle": "C1-O2-C3", "value_degrees": 112.8}
{"angle": "O2-C3-O4", "value_degrees": 112.3}
{"angle": "O2-C3-C5", "value_degrees": 106.6}
{"angle": "O4-C3-C5", "value_degrees": 112.6}
{"angle": "C3-C5-C6", "value_degrees": 123.6}
{"angle": "C5-C6-C7", "value_degrees": 125.0}
{"angle": "C6-C7-F8", "value_degrees": 108.9}